**Computed electron affinities of radicals (isolated molecules, 298.15 K, from a machine-learned potential, ±0.02 eV)**

radical: anion; electron affinity (eV)
COCC([O])COP(=O)(OC)OC: COCC([O-])COP(=O)(OC)OC; 2.618
[NH]c1ccc(Br)cc1O: [NH-]c1ccc(Br)cc1O; 2.066
Nc1ccc(Br)cc1[O]: Nc1ccc(Br)cc1[O-]; 2.314